Bond dissociation enthalpies, computed (isolated molecules, 298.15 K, some bonds left out, ±1.9 kJ/mol)

**CC1CCN(C)CC1**

{"bond": "C-C", "radicals_formed": "methyl radical, [CH3] + CN1CC[CH]CC1", "bond_dissociation_enthalpy_kj_per_mol": 375}
{"bond": "C-N", "radicals_formed": "CC1CC[N]CC1 + methyl radical, [CH3]", "bond_dissociation_enthalpy_kj_per_mol": 338}
{"bond": "C-H", "radicals_formed": "[CH2]C1CCN(C)CC1 + hydrogen atom, [H]", "bond_dissociation_enthalpy_kj_per_mol": 427}
{"bond": "C-H", "radicals_formed": "C[C]1CCN(C)CC1 + hydrogen atom, [H]", "bond_dissociation_enthalpy_kj_per_mol": 408}
{"bond": "C-H", "radicals_formed": "CC1[CH]CN(C)CC1 + hydrogen atom, [H]", "bond_dissociation_enthalpy_kj_per_mol": 421}
{"bond": "C-H", "radicals_formed": "CC1C[CH]N(C)CC1 + hydrogen atom, [H]", "bond_dissociation_enthalpy_kj_per_mol": 385}
{"bond": "C-H", "radicals_formed": "[CH2]N1CCC(C)CC1 + hydrogen atom, [H]", "bond_dissociation_enthalpy_kj_per_mol": 388}

**CC1CCN(Cl)CC1**

{"bond": "C-C", "radicals_formed": "methyl radical, [CH3] + ClN1CC[CH]CC1", "bond_dissociation_enthalpy_kj_per_mol": 369}
{"bond": "Cl-N", "radicals_formed": "CC1CC[N]CC1 + chlorine atom, [Cl]", "bond_dissociation_enthalpy_kj_per_mol": 243}
{"bond": "C-H", "radicals_formed": "[CH2]C1CCN(Cl)CC1 + hydrogen atom, [H]", "bond_dissociation_enthalpy_kj_per_mol": 421}
{"bond": "C-H", "radicals_formed": "C[C]1CCN(Cl)CC1 + hydrogen atom, [H]", "bond_dissociation_enthalpy_kj_per_mol": 402}
{"bond": "C-H", "radicals_formed": "CC1[CH]CN(Cl)CC1 + hydrogen atom, [H]", "bond_dissociation_enthalpy_kj_per_mol": 419}